## Conformers (computed, isolated molecules, atoms numbered as in the SMILES, hydrogens last, ±0.1 kcal/mol)

### C=C(/C=C\F)CC#N

conformer: shape | ΔE (kcal/mol)
1: C1-C2-C3-C4 180°; C1-C2-C6-C7 0° | 0.00
2: C1-C2-C3-C4 173°; C1-C2-C6-C7 113° | 1.21
3: C1-C2-C3-C4 4°; C1-C2-C6-C7 0° | 2.20
4: C1-C2-C3-C4 -18°; C1-C2-C6-C7 -124° | 2.34

### C=C(/C=C/F)CC(C)=O

1: C1-C2-C3-C4 179°; C1-C2-C6-C7 113°; C2-C6-C7-C8 -55° | 0.00
2: C1-C2-C3-C4 179°; C1-C2-C6-C7 113°; C2-C6-C7-C8 -59° | 0.01
3: C1-C2-C3-C4 179°; C1-C2-C6-C7 -106°; C2-C6-C7-C8 -177° | 2.06
4: C1-C2-C3-C4 177°; C1-C2-C6-C7 14°; C2-C6-C7-C8 81° | 2.08
5: C1-C2-C3-C4 179°; C1-C2-C6-C7 80°; C2-C6-C7-C8 68° | 2.40

### C=C(/C=C\F)CC(C)=O

1: C1-C2-C3-C4 178°; C1-C2-C6-C7 113°; C2-C6-C7-C8 163° | 0.00
2: C1-C2-C3-C4 -176°; C1-C2-C6-C7 111°; C2-C6-C7-C8 -21° | 1.03
3: C1-C2-C3-C4 -8°; C1-C2-C6-C7 -114°; C2-C6-C7-C8 83° | 1.52
4: C1-C2-C3-C4 176°; C1-C2-C6-C7 14°; C2-C6-C7-C8 83° | 1.76